Calculated electron affinities of radicals (gas phase, 298.15 K, ±0.5 kcal/mol)

| radical | anion | electron affinity (kcal/mol) |
| --- | --- | --- |
| N#Cc1ncccc1[O] | N#Cc1ncccc1[O-] | 76.6 |
| N#Cc1ncccc1[S] | N#Cc1ncccc1[S-] | 73.3 |
| [NH]C(=O)c1cccnc1CO | [NH-]C(=O)c1cccnc1CO | 82.8 |
| [NH]C(=O)c1cccnc1Cc1ccccc1 | [NH-]C(=O)c1cccnc1Cc1ccccc1 | 77.3 |
| NC(=O)c1cccnc1[S] | NC(=O)c1cccnc1[S-] | 74.3 |